**Geometry (computed, gas phase, Å, at the energy minimum)**

51
C15H32NOPSi
H 3.373 0.697 0.162
H 3.767 -3.251 0.527
H -0.288 3.583 1.559
C 3.429 -3.559 -0.464
H 1.312 -3.195 1.629
H -4.398 2.526 2.060
H -0.177 2.918 -1.046
N 2.083 -0.878 0.775
C 1.780 -1.270 -0.595
C 1.353 1.385 0.415
H -2.216 1.182 3.395
C -4.028 2.232 1.076
C 2.517 0.512 0.830
H -4.534 1.305 0.797
C 0.824 1.023 -0.972
C -1.373 3.658 1.472
H 1.616 1.282 -1.688
H -0.580 -0.798 0.652
H 1.653 2.435 0.414
Si -2.168 2.008 1.087
H 2.810 -1.475 1.148
H -1.757 4.052 2.415
H 1.446 -0.739 -3.095
H 0.279 -2.694 -2.700
H 2.829 0.742 1.848
H 4.073 -3.108 -1.217
C -0.402 1.883 -1.314
O -0.239 -1.949 -3.029
C -1.937 -0.072 -0.875
H -2.125 -0.280 -1.932
H -1.595 4.390 0.694
H -2.295 -0.171 2.273
H 1.118 -4.776 0.838
H 2.620 -1.002 -1.265
H -0.941 -1.947 -0.629
H -0.746 0.588 2.628
H -0.545 1.884 -2.397
H -2.513 1.951 -1.231
H -0.126 0.039 -3.132
H 3.535 -4.641 -0.535
C -1.804 0.786 2.464
C -0.735 -0.896 -0.424
C 0.437 -0.763 -2.663
C 0.554 -0.496 -1.145
H -4.330 3.001 0.362
H -0.163 -3.569 0.727
P 1.678 -3.119 -0.806
C -1.724 1.435 -0.665
H -2.827 -0.412 -0.338
C 0.915 -3.709 0.755
H 0.565 1.273 1.159

Structure: CP(C)[C@@H]1NCC[C@@H]2C[C@H]([Si](C)(C)C)CC[C@@]21CO

51
C15H32NOPSi
C 1.669 -0.977 1.727
C 2.418 0.061 -0.637
H -1.092 -1.639 1.908
C 2.483 2.187 -2.651
C -3.420 1.137 2.577
H 5.370 1.363 -2.608
C 4.815 0.967 -1.757
C 0.123 1.136 -0.373
H 1.400 -1.570 2.603
H -5.123 -1.675 2.269
H -4.848 -0.208 -0.921
C -4.113 -1.751 1.865
H 2.516 2.833 -1.772
C -0.772 -0.768 1.331
H 1.465 2.150 -3.034
H 2.798 -1.909 -0.748
C 3.039 -1.397 1.196
H -4.391 1.264 3.058
H 3.830 -0.878 1.741
H 2.684 0.873 0.051
N 3.184 -1.126 -0.236
H -4.124 -2.515 1.085
H -4.455 1.461 -0.514
H 0.548 -2.131 0.305
H 5.321 0.083 -1.381
C -4.762 0.501 -0.096
H -2.007 -1.125 -0.373
H -1.771 0.936 -1.409
C 0.405 -0.837 -1.870
H -3.461 -2.103 2.666
H -5.755 0.630 0.337
C 0.577 -1.097 0.665
Si -3.540 -0.106 1.183
H -3.098 2.117 2.221
H 1.912 -1.667 -2.750
C 0.883 -0.180 -0.565
O 1.154 -1.986 -2.245
H -2.714 0.810 3.342
H 0.405 1.860 -1.138
H 0.434 1.568 0.583
H 3.196 -2.466 1.344
H -0.608 0.032 2.061
H 1.700 0.065 2.063
C -1.863 -0.321 0.359
C -1.404 0.957 -0.381
P 3.132 0.501 -2.305
H 4.782 1.725 -0.972
H 3.112 2.625 -3.426
H -1.846 1.848 0.074
H -0.626 -1.167 -1.775
H 0.435 -0.094 -2.676

Structure: CP(C)[C@@H]1NCC[C@H]2C[C@@H]([Si](C)(C)C)CC[C@]21CO

31
C10H19NO
C 0.332 0.937 -0.797
C -0.394 0.246 -1.949
H -0.108 1.584 1.214
H -1.206 -0.966 2.774
C 1.855 -1.151 -0.207
H -1.676 2.746 -0.271
C 1.717 0.350 -0.512
H 2.499 -2.462 1.351
C -0.596 1.019 0.411
H -0.595 -0.794 -1.685
C -0.377 -0.692 2.116
H 0.504 1.977 -1.101
C -1.897 1.715 0.022
H -1.521 1.956 -2.616
H 2.179 0.919 0.302
H 0.241 0.241 -2.840
H -2.263 0.418 -3.031
H 0.019 -2.639 1.363
N -2.590 1.068 -1.083
H 2.406 -0.793 1.848
H 0.158 0.139 2.586
C -1.719 0.945 -2.248
H 2.805 -1.469 -0.639
H -2.860 0.139 -0.778
O -0.930 -0.282 0.878
H 1.085 -1.722 -0.729
C 1.885 -1.563 1.271
H -2.561 1.746 0.886
C 0.549 -1.875 1.937
H 0.741 -2.300 2.926
H 2.319 0.561 -1.399

Structure: C1CCO[C@@H]2CNCC[C@@H]2CC1

31
C10H19NO
H 1.946 0.429 0.022
C 0.696 0.598 2.954
H -0.307 -1.946 -3.208
H -0.921 -1.541 -0.266
C -0.101 0.655 0.566
C -1.534 0.929 -1.615
C 0.276 1.488 1.795
H 0.996 1.202 3.809
H -2.324 0.386 -1.084
H 0.080 0.401 -2.930
C 1.479 -1.093 1.429
H -1.060 2.407 -0.154
H 0.015 -2.831 -1.003
C -0.226 -1.768 -1.074
H -0.942 0.023 0.874
C -0.927 0.045 -2.712
H 0.315 1.927 -1.123
H -0.169 -0.012 3.261
O 0.965 -1.009 -0.945
C 1.101 -0.231 0.232
C -0.868 -1.451 -2.412
N 1.827 -0.224 2.545
H 0.639 -1.768 1.662
H -1.874 -1.879 -2.420
H -2.033 1.766 -2.106
H 2.159 -0.776 3.324
H 1.098 2.163 1.546
H -1.507 0.173 -3.627
H -0.578 2.100 2.091
H 2.341 -1.703 1.165
C -0.561 1.539 -0.594

Structure: C1CCO[C@@H]2CNCC[C@H]2CC1

17
C5H6ClN3O2
H -0.163 1.153 1.099
H 2.523 2.302 0.386
C 0.808 1.685 -0.733
H 1.126 3.353 0.554
N -0.603 -1.762 1.331
H 2.070 3.387 -0.954
C 0.290 0.649 0.241
O -1.166 -3.063 1.448
H 1.146 0.087 0.633
C 1.693 2.753 -0.158
N -0.653 -0.208 -0.420
H -0.691 -0.123 -1.424
O 0.514 1.632 -1.906
Cl -2.516 -4.787 0.099
C -1.752 -3.295 0.284
C -0.950 -1.412 0.113
N -1.676 -2.352 -0.591

Structure: CC(=O)CNc1noc(Cl)n1

16
C4H9OPS
C -0.113 -2.017 -0.850
H -1.297 0.627 -1.265
H 0.869 0.985 3.446
C 0.518 0.028 0.870
S 0.522 2.121 2.830
H -0.144 -2.428 -1.858
H 0.068 1.638 -1.807
H 1.078 -0.541 1.607
H 0.371 -2.749 -0.204
H -1.129 -1.842 -0.498
O -0.851 0.289 1.283
C 0.081 1.360 1.285
H -0.099 2.119 0.532
P 0.865 -0.462 -0.861
C -0.319 0.623 -1.745
H -0.421 0.247 -2.763

Structure: CP(C)[C@@H]1O[C@H]1S